Calculated geometry and vibrations (gas phase, Å, at the energy minimum)

**CO[C@@H]1C[C@@H]2[C@@H]3CNCN[C@@H]3C[C@@H]2[C@H](C(N)=O)CN1, C13H24N4O2**

Frequencies (harmonic, cm-1): 17, 40, 70, 84, 100, 114, 147, 159, 170, 189, 190, 230, 235, 247, 266, 291, 329, 342, 370, 390, 436, 453, 492, 518, 536, 563, 568, 568, 608, 627, 703, 715, 753, 768, 780, 784, 830, 863, 879, 899, 914, 926, 956, 966, 988, 1030, 1030, 1040, 1065, 1073, 1089, 1097, 1113, 1123, 1129, 1154, 1163, 1165, 1176, 1184, 1194, 1204, 1210, 1227, 1246, 1252, 1269, 1279, 1292, 1296, 1299, 1313, 1323, 1339, 1346, 1360, 1365, 1371, 1384, 1387, 1392, 1395, 1401, 1417, 1420, 1455, 1471, 1474, 1484, 1490, 1492, 1493, 1502, 1524, 1524, 1526, 1533, 1626, 1749, 2941, 2984, 2992, 2998, 3002, 3004, 3020, 3025, 3028, 3036, 3044, 3051, 3069, 3082, 3090, 3090, 3103, 3124, 3143, 3502, 3510, 3531, 3607, 3752
Zero-point energy: 1009 kJ/mol
Entropy at 298.15 K (vibrations below 60 cm^-1 counted as 60): 566.0 J/(mol K)
Rotational constants (GHz): 0.571, 0.277, 0.222

43
CO[C@@H]1C[C@@H]2[C@@H]3CNCN[C@@H]3C[C@@H]2[C@H](C(N)=O)CN1
H -0.67 1.39 0.74
H -4.91 0.64 1.15
H -0.45 1.73 -4.02
H 3.59 1.66 2.13
C -4.40 0.47 2.09
C 1.52 -1.06 -1.19
H -4.84 1.07 2.88
H -3.04 -0.55 -2.12
C 0.08 -1.17 -0.68
C -0.94 -0.64 -1.71
H -0.74 0.03 -4.20
C 2.40 -1.11 0.05
H 1.66 -0.09 -1.68
H 5.28 0.45 0.73
O -3.03 0.84 2.01
N -2.83 0.28 -0.25
H -0.10 -1.51 1.42
H -2.57 1.22 -0.54
H -2.61 -1.68 -0.85
H -4.49 -0.59 2.35
C -2.30 0.07 1.09
N -0.63 0.83 -3.61
H 3.71 0.05 -1.01
C -0.62 0.73 -2.26
H -2.45 -1.00 1.31
H -0.88 -1.35 -2.55
H 2.49 -2.14 0.40
H 1.86 -0.59 2.10
C 4.25 0.15 0.92
C -2.41 -0.68 -1.24
H 1.77 1.52 -0.09
H 1.46 1.82 1.60
H -0.17 -2.23 -0.59
C 1.60 -0.29 1.08
H 4.25 -0.54 1.77
H -0.67 0.62 2.33
O -0.41 1.71 -1.55
C 2.01 1.17 0.92
H 1.76 -1.84 -1.92
N 3.45 1.36 1.18
C 0.12 -0.63 0.80
N 3.74 -0.58 -0.22
C -0.84 0.45 1.26

**CO[C@@H]1C[C@@H]2[C@@H]3CNCN[C@H]3C[C@@H]2[C@H](C(N)=O)CN1, C13H24N4O2**

Frequencies (harmonic, cm-1): 25, 39, 70, 91, 96, 125, 155, 164, 188, 198, 216, 226, 243, 269, 289, 320, 333, 353, 367, 396, 440, 464, 489, 519, 524, 536, 558, 583, 603, 656, 697, 729, 746, 778, 780, 791, 833, 865, 873, 896, 931, 938, 945, 969, 992, 1003, 1019, 1042, 1060, 1089, 1091, 1101, 1102, 1125, 1132, 1155, 1161, 1168, 1174, 1181, 1188, 1190, 1208, 1220, 1237, 1245, 1270, 1282, 1293, 1299, 1308, 1320, 1324, 1333, 1347, 1355, 1360, 1374, 1383, 1388, 1392, 1400, 1406, 1410, 1419, 1449, 1472, 1476, 1481, 1484, 1488, 1493, 1499, 1502, 1506, 1521, 1524, 1627, 1752, 2939, 2961, 2999, 3004, 3011, 3022, 3026, 3033, 3037, 3045, 3048, 3052, 3070, 3088, 3090, 3091, 3115, 3121, 3143, 3471, 3500, 3502, 3606, 3750
Zero-point energy: 1010 kJ/mol
Entropy at 298.15 K (vibrations below 60 cm^-1 counted as 60): 560.0 J/(mol K)
Rotational constants (GHz): 0.531, 0.293, 0.218

43
CO[C@@H]1C[C@@H]2[C@@H]3CNCN[C@H]3C[C@@H]2[C@H](C(N)=O)CN1
C -1.85 -0.34 -1.55
C -0.83 2.25 0.98
O -2.97 -1.20 -1.55
H 0.39 -2.71 1.06
H -4.65 -1.70 -2.53
H -4.34 0.06 -2.46
H -2.67 1.04 -0.34
N 2.73 -0.71 2.29
C 2.53 -2.12 2.61
H 3.28 -3.12 1.00
C -0.19 2.14 -0.39
H -1.45 3.65 2.32
N -2.30 1.01 -1.28
H 0.80 -0.64 -1.81
C 1.69 -0.29 1.36
C 1.58 -1.17 0.12
H 0.74 -0.33 1.90
H -3.40 -0.97 -3.56
H -0.62 4.31 0.95
H -0.82 1.89 -2.43
H -1.22 -0.72 0.46
H -1.40 -0.33 -2.55
H 2.56 -1.13 -0.38
C 1.36 -2.61 0.55
N 2.39 -3.05 1.49
H 0.32 3.10 -0.58
H -0.87 -2.00 -0.70
C 0.57 -0.43 -0.76
C -0.86 -0.92 -0.55
H -1.81 3.00 -1.50
C 0.92 1.08 -0.49
C 1.85 1.09 0.76
C -1.30 2.04 -1.46
H 3.36 -2.46 3.23
H 2.89 1.23 0.46
H 1.62 -2.19 3.20
H 1.34 -3.30 -0.30
C -3.89 -0.93 -2.58
H 1.60 1.89 1.46
N -1.01 3.52 1.43
H 3.63 -0.59 1.85
H 1.51 1.39 -1.35
O -1.22 1.29 1.62

**CO[C@@H]1C[C@@H]2[C@H]3CNCN[C@H]3C[C@@H]2[C@H](C(N)=O)CN1, C13H24N4O2**

Frequencies (harmonic, cm-1): 28, 53, 64, 96, 99, 140, 146, 159, 186, 219, 229, 241, 257, 276, 293, 305, 316, 332, 381, 401, 423, 463, 498, 536, 557, 559, 570, 588, 634, 664, 682, 695, 714, 735, 775, 788, 848, 856, 874, 911, 921, 930, 956, 977, 982, 1000, 1011, 1034, 1043, 1070, 1090, 1094, 1105, 1114, 1122, 1144, 1149, 1168, 1182, 1185, 1189, 1199, 1204, 1209, 1231, 1236, 1266, 1273, 1289, 1293, 1299, 1314, 1319, 1331, 1339, 1349, 1361, 1368, 1380, 1385, 1388, 1398, 1413, 1422, 1431, 1432, 1468, 1473, 1482, 1492, 1493, 1498, 1501, 1505, 1513, 1522, 1524, 1628, 1758, 2841, 2939, 2959, 2985, 3003, 3011, 3034, 3042, 3045, 3052, 3053, 3070, 3074, 3082, 3089, 3090, 3102, 3112, 3140, 3522, 3539, 3574, 3599, 3737
Zero-point energy: 1009 kJ/mol
Entropy at 298.15 K (vibrations below 60 cm^-1 counted as 60): 558.0 J/(mol K)
Rotational constants (GHz): 0.521, 0.303, 0.227

43
CO[C@@H]1C[C@@H]2[C@H]3CNCN[C@H]3C[C@@H]2[C@H](C(N)=O)CN1
C 4.56 0.84 -0.64
H -2.04 -1.37 1.46
O -0.24 -0.28 2.76
C -1.55 1.04 0.12
C -2.62 -0.02 -0.10
H 2.48 -2.61 0.67
H -2.73 2.82 -0.06
C -1.89 2.35 -0.59
O 3.36 1.05 0.06
C 0.26 -1.34 2.44
N -2.21 2.08 -1.99
H -3.61 1.02 -3.12
H 2.51 -1.04 1.45
H 4.51 1.27 -1.64
H 0.97 2.09 -0.05
H -2.39 -2.19 -0.07
H 0.73 -1.93 4.33
H 0.27 -2.85 0.99
H 1.12 0.89 1.21
H -1.46 1.23 1.19
H 5.35 1.34 -0.08
N -2.90 -0.12 -1.53
C 2.02 -1.62 0.67
H -0.30 -1.71 -0.94
C 0.49 -1.78 1.00
C 1.01 1.02 0.13
H 1.23 -3.04 3.11
C -1.94 -1.30 0.38
H 4.79 -0.23 -0.72
C 2.24 0.47 -0.58
H -0.27 0.44 -1.46
H -3.63 -0.81 -1.69
H -3.52 0.20 0.48
C -0.45 -1.15 -0.02
C -3.33 1.16 -2.07
H -2.45 2.94 -2.46
H 1.86 -1.37 -1.37
H 2.23 0.78 -1.63
H -4.21 1.55 -1.52
H -1.05 3.04 -0.55
N 2.35 -0.97 -0.58
N 0.70 -2.23 3.37
C -0.26 0.36 -0.37

**CO[C@@]1([N+](=O)[O-])CC[C@@H](SC[C@@H]2Cc3[nH]nc(C(C)C)c3C2)C1, C16H25N3O3S**

Frequencies (harmonic, cm-1): 24, 32, 36, 50, 55, 67, 88, 98, 106, 132, 148, 156, 182, 198, 219, 231, 233, 259, 259, 271, 289, 311, 318, 345, 356, 384, 415, 434, 446, 459, 492, 499, 522, 529, 540, 587, 635, 668, 682, 702, 738, 741, 771, 779, 797, 837, 843, 846, 866, 875, 911, 927, 933, 946, 968, 974, 980, 1002, 1024, 1034, 1044, 1050, 1064, 1100, 1114, 1120, 1141, 1174, 1174, 1175, 1183, 1191, 1195, 1209, 1210, 1216, 1222, 1252, 1260, 1283, 1286, 1294, 1301, 1303, 1324, 1336, 1338, 1340, 1352, 1360, 1364, 1369, 1391, 1400, 1418, 1434, 1456, 1474, 1483, 1487, 1489, 1493, 1496, 1500, 1504, 1507, 1508, 1510, 1514, 1533, 1558, 1597, 1617, 3026, 3030, 3030, 3035, 3037, 3039, 3055, 3056, 3058, 3059, 3076, 3077, 3087, 3091, 3100, 3107, 3111, 3112, 3112, 3116, 3131, 3144, 3158, 3164, 3657
Zero-point energy: 1068 kJ/mol
Entropy at 298.15 K (vibrations below 60 cm^-1 counted as 60): 663.9 J/(mol K)
Rotational constants (GHz): 0.346, 0.206, 0.174

48
CO[C@@]1([N+](=O)[O-])CC[C@@H](SC[C@@H]2Cc3[nH]nc(C(C)C)c3C2)C1
O -2.74 2.17 0.38
H -1.28 -4.00 -1.90
H -0.43 -3.56 -4.24
H 0.99 -2.77 -3.57
H 2.07 2.20 -0.25
N -0.46 1.36 -1.74
C 0.82 0.98 -1.57
C -3.74 1.29 3.06
C 3.20 -0.07 0.49
H 2.43 -1.77 -1.30
C -0.03 -2.60 -3.90
H -4.69 0.77 3.12
N -1.22 0.32 -2.19
H -3.37 1.48 4.07
C -0.76 -0.11 1.38
H -0.71 2.49 3.32
C -0.79 1.41 3.30
H 3.46 0.80 1.10
H 4.01 0.54 -1.36
H -3.89 2.24 2.54
C -1.61 0.94 2.09
C 0.67 0.31 1.69
H 1.41 1.38 3.45
H 2.82 -0.91 -2.78
H 0.09 -3.14 -1.16
N -1.74 2.11 1.07
H 4.04 -0.77 0.55
H -0.01 -1.91 -4.75
H 0.64 -0.16 3.78
C -0.91 -3.02 -1.58
C -0.89 -2.05 -2.76
C 0.93 -0.33 -1.93
C 3.00 0.33 -0.98
C 2.12 1.60 -1.16
H -1.29 1.09 4.21
H -0.91 2.23 -1.53
H -0.99 -1.07 1.86
O -0.77 2.86 0.96
C 2.34 -0.81 -1.81
H -1.56 -2.65 -0.79
H -1.91 -1.89 -3.12
H 2.52 2.24 -1.95
O -2.87 0.44 2.34
C 0.59 0.73 3.16
C -0.38 -0.71 -2.32
S 1.88 -0.99 1.33
H 0.92 1.17 1.07
H -0.99 -0.20 0.32

**CO[C@@]1([N+](=O)[O-])CC[C@@H](SC[C@H]2Cc3[nH]nc(C(C)C)c3C2)C1, C16H25N3O3S**

Frequencies (harmonic, cm-1): 13, 14, 22, 32, 44, 54, 76, 85, 108, 125, 127, 140, 168, 176, 213, 218, 232, 236, 260, 264, 286, 308, 316, 345, 357, 383, 400, 431, 437, 444, 478, 482, 508, 524, 557, 579, 645, 668, 692, 721, 737, 767, 780, 787, 810, 832, 841, 861, 873, 905, 912, 926, 933, 951, 968, 971, 974, 1002, 1019, 1036, 1047, 1064, 1078, 1098, 1109, 1121, 1141, 1146, 1152, 1184, 1185, 1190, 1195, 1202, 1220, 1222, 1225, 1243, 1255, 1278, 1283, 1289, 1302, 1309, 1324, 1337, 1350, 1353, 1358, 1366, 1368, 1372, 1395, 1400, 1418, 1436, 1469, 1480, 1481, 1485, 1493, 1495, 1497, 1499, 1504, 1505, 1508, 1509, 1519, 1534, 1558, 1610, 1617, 3026, 3027, 3030, 3031, 3042, 3043, 3051, 3054, 3060, 3065, 3066, 3074, 3079, 3091, 3094, 3098, 3106, 3116, 3117, 3118, 3119, 3143, 3144, 3165, 3692
Zero-point energy: 1068 kJ/mol
Entropy at 298.15 K (vibrations below 60 cm^-1 counted as 60): 678.3 J/(mol K)
Rotational constants (GHz): 0.531, 0.085, 0.082

48
CO[C@@]1([N+](=O)[O-])CC[C@@H](SC[C@H]2Cc3[nH]nc(C(C)C)c3C2)C1
H 0.37 3.56 3.72
C 2.55 -0.04 -4.37
C 0.39 -0.83 0.40
C -0.92 0.99 2.00
H -2.98 1.20 2.72
H 1.76 0.70 -4.49
O -2.90 3.50 1.70
H 3.53 -2.50 -3.57
C 0.82 -2.08 -2.51
C -1.62 2.74 3.53
H -3.65 3.15 5.25
H 0.73 1.15 3.37
C 3.18 -2.46 -4.60
C 1.64 -2.23 -1.27
H 2.88 -0.01 -3.33
N -2.61 3.73 2.87
H -2.60 2.79 6.63
C 0.33 1.71 2.52
H -0.32 3.72 2.10
H -1.80 0.66 3.93
C 0.88 -1.82 -3.90
C -0.50 -2.35 -2.26
C -0.23 3.06 2.96
H 2.20 -3.16 -1.26
H 1.36 -0.47 0.75
H 1.71 -1.42 -5.78
H -1.65 -2.20 -0.41
S -0.78 -0.79 1.79
C 0.54 -2.24 -0.16
H -0.93 -3.78 -0.72
H 2.84 -3.46 -4.89
H 4.03 -2.19 -5.23
N -0.33 -1.92 -4.44
C -0.78 -2.71 -0.84
C 2.06 -1.44 -4.74
H 1.11 1.80 1.77
H -2.99 1.50 5.48
H -2.14 -2.37 -3.61
C -2.79 2.57 5.59
O -1.61 2.95 4.89
H -1.23 1.43 1.05
C -1.96 1.32 3.07
O -3.00 4.69 3.51
H 2.35 -1.42 -1.10
N -1.16 -2.25 -3.42
H 3.40 0.25 -4.99
H 0.03 -0.16 -0.38
H 0.81 -2.91 0.66

**CO[C@@]1([N+](=O)[O-])CC[C@H](SC[C@@H]2Cc3[nH]nc(C(C)C)c3C2)C1, C16H25N3O3S**

Frequencies (harmonic, cm-1): 8, 28, 39, 46, 54, 59, 80, 82, 103, 142, 151, 162, 183, 203, 215, 224, 244, 246, 264, 272, 304, 314, 332, 343, 361, 387, 405, 414, 445, 454, 483, 487, 526, 530, 572, 586, 634, 666, 704, 705, 738, 753, 777, 798, 799, 813, 835, 842, 868, 894, 913, 930, 935, 946, 975, 980, 985, 999, 1013, 1034, 1047, 1051, 1069, 1100, 1106, 1120, 1139, 1144, 1174, 1177, 1180, 1188, 1190, 1200, 1217, 1224, 1241, 1258, 1266, 1274, 1288, 1299, 1308, 1315, 1325, 1334, 1340, 1348, 1353, 1360, 1366, 1370, 1392, 1400, 1422, 1430, 1457, 1481, 1483, 1484, 1494, 1496, 1497, 1500, 1506, 1508, 1509, 1513, 1520, 1534, 1557, 1610, 1615, 3028, 3030, 3031, 3036, 3038, 3042, 3050, 3058, 3063, 3070, 3077, 3088, 3089, 3093, 3094, 3099, 3106, 3113, 3120, 3121, 3122, 3140, 3148, 3156, 3689
Zero-point energy: 1069 kJ/mol
Entropy at 298.15 K (vibrations below 60 cm^-1 counted as 60): 666.7 J/(mol K)
Rotational constants (GHz): 0.342, 0.194, 0.151

48
CO[C@@]1([N+](=O)[O-])CC[C@H](SC[C@@H]2Cc3[nH]nc(C(C)C)c3C2)C1
O -2.98 1.88 -3.77
H -0.61 -3.09 -1.14
H -1.22 0.14 -3.66
C -0.39 -2.88 -0.09
H -1.38 -1.94 1.59
C -0.29 2.10 -1.55
H 0.66 -4.76 0.17
C 2.17 0.51 2.41
H -1.75 -1.18 0.03
N 1.75 -2.15 -1.06
H -2.47 -2.73 0.46
C 2.59 -0.79 0.49
H 3.75 0.99 0.95
C 3.32 0.11 1.43
H -1.06 -4.83 0.58
H 4.11 -0.42 1.95
H 0.75 2.11 2.72
H -2.59 3.42 -0.60
C -1.35 2.13 0.64
N -2.34 2.52 -2.96
C 1.67 1.94 2.17
H 3.57 -1.27 -1.33
C -1.32 -0.34 -2.69
C -0.06 1.71 -0.09
H -1.18 3.05 1.21
C 1.04 -0.56 2.26
H 0.08 -4.04 1.68
C -1.56 -2.13 0.53
H 0.07 0.63 -0.03
H -3.36 1.86 -0.26
O -2.09 0.45 -1.79
N 2.80 -1.37 -0.70
C -0.16 -4.21 0.63
H 2.54 0.50 3.44
H 0.06 -0.09 2.29
S 1.46 2.50 0.46
C 0.87 -2.06 -0.06
H -1.87 -1.27 -2.81
H -0.34 -0.57 -2.27
C -2.41 2.36 -0.46
C 1.36 -1.20 0.94
C -1.77 1.79 -1.72
H -1.67 1.36 1.34
H -0.15 3.17 -1.69
H 2.41 2.64 2.56
H 1.08 -1.28 3.08
H 0.35 1.57 -2.25
O -2.10 3.72 -3.04